Calculated geometry (gas phase, Å, at the energy minimum):

32
C12H17NO2
H 3.119 -1.051 0.308
O 1.073 -1.336 0.301
H 2.290 -0.647 -1.981
H 4.168 -3.043 -1.735
O 1.692 0.823 0.179
C -0.876 1.635 1.014
H -1.210 -1.740 0.938
C 2.494 -1.672 -1.665
C 0.854 -0.015 0.410
H 0.467 -2.366 -2.014
H -3.833 3.639 0.077
H -1.713 4.062 1.197
H 1.545 -2.548 -3.400
H -4.105 1.274 1.922
H 4.034 -2.000 -3.147
H -2.540 3.654 2.692
C 2.385 -1.710 -0.152
C -2.765 -0.345 1.463
C -2.512 3.445 1.621
C 3.919 -2.032 -2.064
N -3.839 3.742 1.084
H 4.642 -1.344 -1.627
C 1.485 -2.609 -2.314
C -0.533 0.293 0.846
H 2.523 -2.727 0.216
C -2.157 1.996 1.411
H -3.506 -1.113 1.637
H 1.686 -3.643 -2.024
C -1.480 -0.703 1.071
C -3.103 0.992 1.630
H -0.121 2.387 0.825
H -4.088 4.702 1.281

Structure: CC(C)COC(=O)c1cccc(CN)c1

27
C11H13FO2
H -0.113 3.277 -1.858
C -1.738 -1.542 0.698
H -0.884 1.786 -1.312
F -3.906 -2.414 0.865
H -1.269 -2.213 4.483
C -2.603 -2.352 2.814
H 2.317 -0.202 -1.175
H 2.306 1.960 -3.328
H 1.159 -0.182 -2.528
C 1.281 1.676 -1.442
H 1.433 1.964 -0.400
C -0.072 2.189 -1.915
H 3.387 1.907 -1.931
C -1.398 -2.025 3.428
C -2.744 -2.101 1.461
H 2.408 3.341 -2.239
H -3.423 -2.791 3.364
O 1.641 -0.285 1.090
C -0.366 -1.460 2.691
C 1.348 0.161 -1.512
C 2.414 2.253 -2.281
C -0.537 -1.220 1.329
H -0.246 1.902 -2.954
O 0.317 -0.459 -0.723
C 0.596 -0.607 0.580
H -1.886 -1.363 -0.355
H 0.576 -1.199 3.150

Structure: CC(C)COC(=O)c1cccc(F)c1

28
C11H14O3
H -0.601 -4.053 -1.780
C 0.406 1.708 1.544
H -2.313 -3.726 -2.050
H 2.362 1.781 -1.225
C 1.045 1.281 0.383
H -1.025 -1.611 -1.716
C -1.317 -2.221 -0.858
H -0.236 1.032 2.086
H -2.467 -0.630 0.071
C -0.177 -2.180 0.143
C 2.076 3.437 0.132
O 2.883 4.327 -0.513
H -3.410 -1.689 -0.981
H 3.261 3.901 -1.286
C 1.879 2.143 -0.326
C -1.507 -3.660 -1.321
H -2.903 -2.253 0.610
O 0.074 -0.846 0.617
H 1.608 4.890 1.626
O 1.387 -0.489 -1.176
H -1.768 -4.303 -0.478
C 0.611 3.010 1.988
H -0.436 -2.744 1.038
H 0.737 -2.579 -0.292
H 0.121 3.355 2.887
C -2.598 -1.661 -0.255
C 0.870 -0.095 -0.158
C 1.441 3.876 1.291

Structure: CC(C)COC(=O)c1cccc(O)c1